Calculated electron affinities of radicals (gas phase, 298.15 K, ±0.019 eV):

| radical | anion | electron affinity (eV) |
| --- | --- | --- |
| CC(=O)CC#CCc1ccc([NH])cc1 | CC(=O)CC#CCc1ccc([NH-])cc1 | 1.887 |
| CC(=O)[CH]C#CCc1ccc(N)cc1 | CC(=O)[CH-]C#CCc1ccc(N)cc1 | 1.996 |
| [CH2]C(=O)CC#CCc1ccc(N)cc1 | [CH2-]C(=O)CC#CCc1ccc(N)cc1 | 2.029 |
| [CH2]C(=O)CC#CF | [CH2-]C(=O)CC#CF | 2.080 |
| [CH2]C(=O)CC#CS | [CH2-]C(=O)CC#CS | 2.085 |
| CC(=O)[CH]C#CF | CC(=O)[CH-]C#CF | 2.317 |
| CC(=O)CC#C[S] | CC(=O)CC#C[S-] | 2.713 |